Computed bond dissociation enthalpies of CS(=O)(=O)C=CC[SiH3] (isolated molecules, 298.15 K, from a machine-learned potential, ±0.5 kcal/mol)

bond	radicals formed	bond dissociation enthalpy (kcal/mol)
C-S	methyl radical ([CH3]) + O=[S](=O)C=CC[SiH3]	71.8
C-Si	[CH2]C=CS(C)(=O)=O + [SiH3]	73.1
C-S	C[S](=O)=O + [CH]=CC[SiH3]	82.4
C-H	CS(=O)(=O)C=C[CH][SiH3] + hydrogen atom ([H])	87.7
Si-H	CS(=O)(=O)C=CC[SiH2] + hydrogen atom ([H])	92.2
C-C	[CH]=CS(C)(=O)=O + [CH2][SiH3]	100.7
C-H	[CH2]S(=O)(=O)C=CC[SiH3] + hydrogen atom ([H])	104.0
C-H	CS(=O)(=O)C=[C]C[SiH3] + hydrogen atom ([H])	105.9
C-H	CS(=O)(=O)[C]=CC[SiH3] + hydrogen atom ([H])	111.8